# Vibrations, computed (isolated molecules, harmonic)

## CSC[C@H](N)CCN, C5H14N2S

Harmonic vibrations (cm^-1): 47, 64, 104, 142, 170, 200, 240, 273, 314, 323, 399, 429, 461, 519, 722, 778, 824, 841, 889, 893, 930, 968, 977, 997, 1041, 1073, 1121, 1134, 1187, 1202, 1217, 1268, 1324, 1349, 1358, 1364, 1393, 1420, 1438, 1455, 1476, 1478, 1493, 1516, 1650, 1660, 2964, 3017, 3023, 3031, 3044, 3067, 3072, 3090, 3130, 3146, 3466, 3497, 3551, 3590
Zero-point energy: 519 kJ/mol
Entropy at 298.15 K (vibrations below 60 cm^-1 counted as 60): 423.0 J/(mol K)
Rotational constants (GHz): 3.912, 0.709, 0.688

## CSC[C@H](N)CCc1ccccc1, C11H17NS

Harmonic vibrations (cm^-1): 18, 30, 52, 74, 98, 154, 168, 198, 216, 269, 293, 305, 356, 412, 414, 437, 477, 507, 589, 628, 710, 718, 748, 765, 788, 809, 845, 860, 896, 924, 956, 961, 973, 987, 996, 1005, 1018, 1049, 1057, 1074, 1105, 1126, 1172, 1184, 1189, 1200, 1227, 1233, 1275, 1310, 1325, 1351, 1360, 1369, 1378, 1390, 1419, 1454, 1475, 1486, 1489, 1491, 1502, 1533, 1632, 1653, 1663, 3017, 3034, 3042, 3043, 3052, 3073, 3090, 3096, 3132, 3145, 3165, 3171, 3185, 3194, 3206, 3471, 3555
Zero-point energy: 685 kJ/mol
Entropy at 298.15 K (vibrations below 60 cm^-1 counted as 60): 493.4 J/(mol K)
Rotational constants (GHz): 0.980, 0.466, 0.377

## CSC[C@H](N)CCl, C4H10ClNS

Harmonic vibrations (cm^-1): 58, 72, 137, 145, 191, 237, 286, 315, 348, 462, 495, 707, 748, 816, 830, 866, 903, 970, 978, 1014, 1059, 1162, 1164, 1239, 1252, 1289, 1311, 1361, 1399, 1408, 1454, 1476, 1478, 1492, 1646, 2978, 3041, 3045, 3086, 3106, 3130, 3146, 3156, 3499, 3587
Zero-point energy: 374 kJ/mol
Entropy at 298.15 K (vibrations below 60 cm^-1 counted as 60): 400.5 J/(mol K)
Rotational constants (GHz): 4.272, 0.705, 0.687

## CSC[C@H](N)CF, C4H10FNS

Harmonic vibrations (cm^-1): 57, 84, 145, 158, 194, 237, 297, 341, 360, 465, 530, 723, 781, 828, 885, 915, 974, 984, 1014, 1066, 1098, 1175, 1204, 1264, 1274, 1292, 1360, 1373, 1403, 1442, 1457, 1477, 1492, 1505, 1646, 2975, 3040, 3045, 3057, 3105, 3120, 3131, 3147, 3505, 3595
Zero-point energy: 378 kJ/mol
Entropy at 298.15 K (vibrations below 60 cm^-1 counted as 60): 391.1 J/(mol K)
Rotational constants (GHz): 4.579, 0.978, 0.948

## CSCC(N)CSC, C5H13NS2

Harmonic vibrations (cm^-1): 32, 43, 83, 107, 163, 172, 178, 217, 269, 286, 299, 382, 422, 471, 716, 728, 762, 785, 830, 860, 894, 948, 974, 975, 990, 1016, 1075, 1109, 1179, 1195, 1254, 1275, 1315, 1357, 1360, 1377, 1408, 1460, 1464, 1477, 1477, 1491, 1493, 1662, 3035, 3036, 3042, 3044, 3052, 3098, 3100, 3129, 3129, 3145, 3146, 3470, 3555
Zero-point energy: 473 kJ/mol
Entropy at 298.15 K (vibrations below 60 cm^-1 counted as 60): 444.0 J/(mol K)
Rotational constants (GHz): 2.055, 0.749, 0.646

## CSC[C@H](N)C[N+](=O)[O-], C4H10N2O2S

Harmonic vibrations (cm^-1): 33, 41, 78, 93, 163, 176, 217, 280, 304, 349, 411, 456, 480, 662, 721, 759, 775, 828, 888, 919, 952, 975, 984, 1032, 1083, 1146, 1194, 1219, 1290, 1299, 1329, 1363, 1392, 1417, 1425, 1456, 1478, 1481, 1491, 1606, 1659, 3015, 3047, 3052, 3101, 3112, 3136, 3149, 3180, 3489, 3576
Zero-point energy: 405 kJ/mol
Entropy at 298.15 K (vibrations below 60 cm^-1 counted as 60): 431.8 J/(mol K)
Rotational constants (GHz): 2.082, 0.782, 0.686